Calculated torsional profiles (gas phase, the rest relaxed at each angle, atoms numbered as in the SMILES, hydrogens last, ±0.004 eV)

CC(=O)S(C)(=O)=O:

C1-C2-S4-C5 angle (degrees)	relative energy (eV)
0	0.293
60	0.231
120	0.137
180	0.000
240	0.137
300	0.231

CSc1cnc[nH]1:

C1-S2-C3-C4 angle (degrees)	relative energy (eV)
0	0.076
60	0.039
120	0.030
180	0.181
240	0.030
300	0.039